Computed reaction thermochemistry (isolated molecules, 298.15 K, ±0.5 kcal/mol)

reaction: type | reaction enthalpy (kcal/mol)
COC(=N)CC=O + hydrogen, [H][H] = COC(N)CC=O: hydrogenation of the C=N bond | -14.1